Bond lengths and angles (computed, gas phase, atoms numbered as in the SMILES, hydrogens last)

C[Si](C)(C)NC[C@@]12CCN[C@H]1CC[C@H](B(O)O)CC2:

bond: length (Å)
C1-Si2: 1.872
Si2-C3: 1.863
Si2-C4: 1.867
Si2-N5: 1.724
N5-C6: 1.456
C6-C7: 1.536
C7-C8: 1.537
C8-C9: 1.526
C9-N10: 1.473
N10-C11: 1.475
C11-C12: 1.526
C12-C13: 1.541
C13-C14: 1.538
C14-B15: 1.579
B15-O16: 1.371
B15-O17: 1.363
C14-C18: 1.538
C18-C19: 1.525
C11-C7: 1.539
C19-C7: 1.527
C1-H20: 1.091
C1-H21: 1.092
C1-H22: 1.092
C3-H23: 1.091
C3-H24: 1.092
C3-H25: 1.090
C4-H26: 1.090
C4-H27: 1.092
C4-H28: 1.092
N5-H29: 1.009
C6-H30: 1.091
C6-H31: 1.096
C8-H32: 1.092
C8-H33: 1.090
C9-H34: 1.090
C9-H35: 1.092
N10-H36: 1.009
C11-H37: 1.100
C12-H38: 1.090
C12-H39: 1.094
C13-H40: 1.093
C13-H41: 1.095
C14-H42: 1.100
O16-H43: 0.957
O17-H44: 0.960
C18-H45: 1.092
C18-H46: 1.094
C19-H47: 1.093
C19-H48: 1.092

angle: value (degrees)
C1-Si2-C3: 109.7
C1-Si2-C4: 107.9
C1-Si2-N5: 112.9
C3-Si2-C4: 111.0
C3-Si2-N5: 106.5
C4-Si2-N5: 108.9
Si2-N5-C6: 122.5
N5-C6-C7: 113.3
C6-C7-C8: 110.3
C6-C7-C11: 110.6
C6-C7-C19: 112.8
C8-C7-C11: 100.2
C8-C7-C19: 110.1
C11-C7-C19: 112.3

COC[C@@H](Cl)C(F)(F)F:

bond: length (Å)
C1-O2: 1.411
O2-C3: 1.401
C3-C4: 1.515
C4-Cl5: 1.771
C4-C6: 1.518
C6-F7: 1.341
C6-F8: 1.333
C6-F9: 1.328
C1-H10: 1.085
C1-H11: 1.094
C1-H12: 1.093
C3-H13: 1.096
C3-H14: 1.095
C4-H15: 1.087

angle: value (degrees)
C1-O2-C3: 111.5
O2-C3-C4: 107.5
C3-C4-Cl5: 110.9
C3-C4-C6: 111.4
Cl5-C4-C6: 109.4
C4-C6-F7: 109.4
C4-C6-F8: 112.1
C4-C6-F9: 112.1
F7-C6-F8: 107.5
F7-C6-F9: 107.4
F8-C6-F9: 108.1

CCCC(=C=O)c1cccs1:

bond: length (Å)
C1-C2: 1.521
C2-C3: 1.529
C3-C4: 1.515
C4=C5: 1.320
C5=O6: 1.164
C4-C7: 1.459
C7:C8: 1.372
C8:C9: 1.423
C9:C10: 1.362
C10:S11: 1.716
S11:C7: 1.727
C1-H12: 1.089
C1-H13: 1.091
C1-H14: 1.089
C2-H15: 1.092
C2-H16: 1.091
C3-H17: 1.092
C3-H18: 1.092
C8-H19: 1.079
C9-H20: 1.079
C10-H21: 1.076

angle: value (degrees)
C1-C2-C3: 112.6
C2-C3-C4: 113.3
C3-C4-C5: 118.2
C3-C4-C7: 120.8
C5-C4-C7: 121.0
C4-C5-O6: 178.6
C4-C7-C8: 127.0
C4-C7-S11: 122.4
C8-C7-S11: 110.6
C7-C8-C9: 112.9
C8-C9-C10: 112.8
C9-C10-S11: 111.4
C10-S11-C7: 92.3

N/N=C\c1ccc(N)cc1:

bond: length (Å)
N1-N2: 1.383
N2=C3: 1.283
C3-C4: 1.472
C4:C5: 1.399
C5:C6: 1.387
C6:C7: 1.396
C7-N8: 1.392
C7:C9: 1.398
C9:C10: 1.384
C10:C4: 1.399
N1-H11: 1.016
N1-H12: 1.007
C3-H13: 1.084
C5-H14: 1.080
C6-H15: 1.082
N8-H16: 1.006
N8-H17: 1.006
C9-H18: 1.082
C10-H19: 1.082

angle: value (degrees)
N1-N2-C3: 118.5
N2-C3-C4: 129.7
C3-C4-C5: 124.1
C3-C4-C10: 118.2
C5-C4-C10: 117.7
C4-C5-C6: 121.0
C5-C6-C7: 120.8
C6-C7-N8: 120.7
C6-C7-C9: 118.6
N8-C7-C9: 120.6
C7-C9-C10: 120.3
C9-C10-C4: 121.6

O=C1N[C@@H](C(F)(F)F)[C@H]1c1cccs1:

bond: length (Å)
O1=C2: 1.197
C2-N3: 1.372
N3-C4: 1.450
C4-C5: 1.513
C5-F6: 1.332
C5-F7: 1.329
C5-F8: 1.344
C4-C9: 1.567
C9-C10: 1.486
C10:C11: 1.368
C11:C12: 1.421
C12:C13: 1.365
C13:S14: 1.710
C9-C2: 1.548
S14:C10: 1.721
N3-H15: 1.006
C4-H16: 1.089
C9-H17: 1.090
C11-H18: 1.079
C12-H19: 1.079
C13-H20: 1.076

angle: value (degrees)
O1-C2-N3: 133.0
O1-C2-C9: 135.7
N3-C2-C9: 91.2
C2-N3-C4: 96.0
N3-C4-C5: 113.2
N3-C4-C9: 87.6
C5-C4-C9: 118.0
C4-C5-F6: 110.9
C4-C5-F7: 113.1
C4-C5-F8: 109.4
F6-C5-F7: 108.5
F6-C5-F8: 107.5
F7-C5-F8: 107.1
C4-C9-C10: 122.6

N#CC/C(=N\O)c1ccccc1:

bond: length (Å)
N1#C2: 1.156
C2-C3: 1.463
C3-C4: 1.512
C4=N5: 1.281
N5-O6: 1.395
C4-C7: 1.475
C7:C8: 1.396
C8:C9: 1.391
C9:C10: 1.388
C10:C11: 1.393
C11:C12: 1.386
C12:C7: 1.399
C3-H13: 1.087
C3-H14: 1.088
O6-H15: 0.960
C8-H16: 1.081
C9-H17: 1.080
C10-H18: 1.081
C11-H19: 1.081
C12-H20: 1.080

angle: value (degrees)
N1-C2-C3: 178.7
C2-C3-C4: 112.0
C3-C4-N5: 122.4
C3-C4-C7: 120.1
N5-C4-C7: 117.5
C4-N5-O6: 112.0
C4-C7-C8: 120.3
C4-C7-C12: 120.5
C8-C7-C12: 119.2
C7-C8-C9: 120.4
C8-C9-C10: 120.1
C9-C10-C11: 119.7
C10-C11-C12: 120.3
C11-C12-C7: 120.3